**Conformers, calculated (isolated molecules, atoms numbered as in the SMILES, hydrogens last, machine-learned potential, ±0.1 kcal/mol)**

C#CCC=C=COC(F)(F)F:

{"conformer": "1", "shape": "C2-C3-C4-C5 124°; C5-C6-O7-C8 -2°; C6-O7-C8-F9 62°", "energy_above_the_lowest_kcal_per_mol": 0.00}
{"conformer": "2", "shape": "C2-C3-C4-C5 -126°; C5-C6-O7-C8 -2°; C6-O7-C8-F9 -179°", "energy_above_the_lowest_kcal_per_mol": 0.18}
{"conformer": "3", "shape": "C2-C3-C4-C5 -122°; C5-C6-O7-C8 -167°; C6-O7-C8-F9 -61°", "energy_above_the_lowest_kcal_per_mol": 0.19}
{"conformer": "4", "shape": "C2-C3-C4-C5 126°; C5-C6-O7-C8 -166°; C6-O7-C8-F9 60°", "energy_above_the_lowest_kcal_per_mol": 0.34}

C#CCC=C=C[N+](=O)[O-]:

{"conformer": "1", "shape": "C2-C3-C4-C5 124°; C5-C6-N7-O8 -1°", "energy_above_the_lowest_kcal_per_mol": 0.00}
{"conformer": "2", "shape": "C2-C3-C4-C5 -127°; C5-C6-N7-O8 -2°", "energy_above_the_lowest_kcal_per_mol": 0.41}